Deprotonation enthalpies (calculated, gas phase, 298.15 K, ±0.5 kcal/mol)

NCc1ccc(F)cc1:

{"ion_formed": "[NH-]Cc1ccc(F)cc1", "atom": "N", "deprotonation_enthalpy_kcal_per_mol": 387.0}

NCc1ccc(S)cc1:

{"ion_formed": "NCc1ccc([S-])cc1", "atom": "S", "deprotonation_enthalpy_kcal_per_mol": 337.9}
{"ion_formed": "[NH-]Cc1ccc(S)cc1", "atom": "N", "deprotonation_enthalpy_kcal_per_mol": 387.5}

Nc1ccc(S)cc1:

{"ion_formed": "Nc1ccc([S-])cc1", "atom": "S", "deprotonation_enthalpy_kcal_per_mol": 343.5}
{"ion_formed": "[NH-]c1ccc(S)cc1", "atom": "N", "deprotonation_enthalpy_kcal_per_mol": 359.7}

OCc1ccc(F)cc1:

{"ion_formed": "[O-]Cc1ccc(F)cc1", "atom": "O", "deprotonation_enthalpy_kcal_per_mol": 365.5}

OOc1ccc(F)cc1:

{"ion_formed": "[O-]Oc1ccc(F)cc1", "atom": "O", "deprotonation_enthalpy_kcal_per_mol": 351.3}